## Enthalpies of isomers (calculated, gas phase, 298.15 K)

### C4H6BrF3 (±1.5 kJ/mol)

| isomer | relative enthalpy (kJ/mol) |
| --- | --- |
| C[C@@H](Br)CC(F)(F)F | 0.0 |
| FC(F)(F)CCCBr | 0.8 |
| C[C@@H](CBr)C(F)(F)F | 1.7 |
| CC[C@@H](Br)C(F)(F)F | 13.0 |
| FC[C@@H](Br)CC(F)F | 60.8 |

### C7H10O3S (±0.9 kJ/mol)

| isomer | relative enthalpy (kJ/mol) |
| --- | --- |
| C=C(C=O)CO/C=C/[S@@](C)=O | 0.0 |
| C=C(C=O)CO/C=C\[S@@](C)=O | 12.3 |

### C12H15NO2 (±3 kJ/mol)

| isomer | relative enthalpy (kJ/mol) |
| --- | --- |
| CC(C)CC(O)(O)c1ccc(C#N)cc1 | 0.0 |
| Cc1ccc(C[C@@H](O)[C@H](O)CC#N)cc1 | 19.8 |
| Cc1ccc([C@@H](O)[C@H](O)CCC#N)cc1 | 22.0 |
| CO[C@@](O)(CCC#N)c1ccc(C)cc1 | 40.6 |
| CC(C)C[C@@](O)(C#N)Oc1ccccc1 | 69.0 |
| COCC[C@@](O)(C#N)c1ccc(C)cc1 | 90.1 |
| C#CC[C@@](O)(Cc1ccc(N)cc1)OC | 183.3 |
| O/N=C(\CC1CCC1)Oc1ccccc1 | 266.1 |

### C10H12OS (±2 kJ/mol)

| isomer | relative enthalpy (kJ/mol) |
| --- | --- |
| CCC(=O)SCc1ccccc1 | 0.0 |
| CC(=S)OCc1ccc(C)cc1 | 48.8 |
| C=Cc1cccc(C[S@@](C)=O)c1 | 133.5 |
| O=C[C@@H](Cc1cccs1)C1CC1 | 152.6 |
| C#CC/C=C/S[C@@H](C=C)C(C)=O | 324.8 |

### C14H22O3 (±1.1 kJ/mol)

| isomer | relative enthalpy (kJ/mol) |
| --- | --- |
| COC(=O)[C@@]12CC[C@@H]1CC[C@@H]2C[C@H]1CCOC1 | 0.0 |
| COC(=O)[C@@]12CC[C@@H]1CC[C@@H]2C[C@@H]1CCOC1 | 1.2 |
| COC(=O)[C@@]12CC[C@@H]1CC[C@H]2C[C@H]1CCOC1 | 8.8 |
| COC(=O)[C@@]12CC[C@@H]1CC[C@H]2C[C@@H]1CCOC1 | 11.9 |

### C13H13F3O2 (±3 kJ/mol)

| isomer | relative enthalpy (kJ/mol) |
| --- | --- |
| CC(=O)O[C@@H]1CC[C@H]1c1ccc(C(F)(F)F)cc1 | 0.0 |
| FC(F)(F)O[C@@H]1CCC=C[C@H]1Oc1ccccc1 | 46.9 |
| FC(F)(F)O[C@@H]1C=CCC[C@H]1Oc1ccccc1 | 47.1 |
| COc1ccc([C@@H]2CCC=C2OC(F)(F)F)cc1 | 71.3 |
| COc1ccc(/C=C(\OC(F)(F)F)C2CC2)cc1 | 158.4 |
| COc1ccc(/C(=C/OC(F)(F)F)C2CC2)cc1 | 164.4 |

### C14H21BrF2N2O3 (±1.3 kJ/mol)

| isomer | relative enthalpy (kJ/mol) |
| --- | --- |
| O=C(O[C@@]1(Br)N[C@]1(O)C(F)F)[C@@]12CCCCC[C@H]1CCCN2 | 0.0 |
| O=C(O[C@@]1(Br)N[C@@]1(O)C(F)F)[C@]12CCCCC[C@@H]1CCCN2 | 4.7 |
| O=C(O[C@@]1(Br)N[C@@]1(O)C(F)F)[C@]12CCCCC[C@H]1CCCN2 | 5.6 |
| O=C(O[C@@]1(Br)N[C@]1(O)C(F)F)[C@@]12CCCCC[C@@H]1CCCN2 | 9.9 |

### C3H11N3 (±1.2 kJ/mol)

| isomer | relative enthalpy (kJ/mol) |
| --- | --- |
| NCC(N)CN | 0.0 |
| NCCNCN | 24.5 |